Enthalpies of isomers, calculated (gas phase, 298.15 K):

C9H5F3N4O2 (±0.8 kcal/mol):

isomer: relative enthalpy (kcal/mol)
C#COC(=O)c1nnnc(C=C)c1NC(F)(F)F: 97.0
O=C(Oc1c[nH]nc1C(F)(F)F)c1cccnn1: 30.5
O=C(Oc1nc[nH]n1)c1cccnc1C(F)(F)F: 0.0

C13H13NO2 (±0.7 kcal/mol):

C=CCCC(=O)OCc1ccc(C#N)cc1: 27.5
CC(=O)Nc1ccc2cc(CO)ccc2c1: 0.0

C6H7ClO (±0.18 kcal/mol):

C#CCCO/C=C\Cl: 0.4
C#CCCO/C=C/Cl: 0.0

C6H9NO3 (±0.5 kcal/mol):

O=C[C@H]1CCN(O)C(=O)C1: 56.0
CC(=O)[C@H]1CC(=O)N(O)C1: 52.8
O=CN1CC[C@H](O)CC1=O: 14.4
O=C1C[C@H](C(=O)O)CCN1: 0.0

C10H13N2OP (±0.6 kcal/mol):

C#Cc1onc2c1CCCN2P(C)C: 53.5
CP(C)[C@H](O)c1ccc2[nH]ncc2c1: 0.0

C5H9Cl (±0.16 kcal/mol):

C[C@H]1C[C@H]1CCl: 1.1
C[C@H]1C[C@@H]1CCl: 0.0

C5H10N2O3S (±0.5 kcal/mol):

CSCN(C)C(=O)C[N+](=O)[O-]: 46.3
CSCC(=O)N(C)C[N+](=O)[O-]: 42.6
CS(=O)(=O)/C=N/C(=O)CCN: 8.7
CS(=O)(=O)CC(=O)/N=C/CN: 1.9
CC(=O)NC/N=C/S(C)(=O)=O: 0.0

C12H18N4O4S3 (±0.3 kcal/mol):

NNc1ccc(O[C@H]2N[C@H]3[C@H](S)[C@H](S)CC[C@H]([N+](=O)[O-])[C@@H]3S2)o1: 1.6
NNc1ccc(O[C@H]2N[C@H]3[C@@H](S)[C@H](S)CC[C@H]([N+](=O)[O-])[C@H]3S2)o1: 1.2
NNc1ccc(O[C@H]2N[C@H]3[C@H](S)[C@H](S)CC[C@@H]([N+](=O)[O-])[C@H]3S2)o1: 0.1
NNc1ccc(O[C@H]2N[C@H]3[C@H](S)[C@H](S)CC[C@H]([N+](=O)[O-])[C@H]3S2)o1: 0.0